Bonds broken and formed, computed (isolated molecules, 298.15 K, bond dissociation enthalpies in kcal/mol, from a machine-learned potential, ±0.5 kcal/mol):

CC(=O)OCC(C)Cl + ClCl (chlorine) → Cl (hydrogen chloride) + CC(Cl)COC(=O)CCl; broken H-C in CC(=O)OCC(C)Cl 98.6, Cl-Cl in ClCl (chlorine) 57.8; formed H-Cl in Cl (hydrogen chloride) 103.0, C-Cl in CC(Cl)COC(=O)CCl 76.2; ΔH 156.4 - 179.2 = -22.8 kcal/mol